**Acidities of O=[N+]([O-])C(CO)CO (calculated, gas phase, 298.15 K, machine-learned potential, ±0.5 kcal/mol)**

ion formed	atom	deprotonation enthalpy (kcal/mol)
O=[N+]([O-])[C-](CO)CO	C	338.6
O=[N+]([O-])C(C[O-])CO	O	346.4